Proton affinities, calculated (isolated molecules, 298.15 K, machine-learned potential, ±2 kJ/mol):

**C=CCC=CS(C)(=O)=O**

ion formed,atom,proton affinity (kJ/mol)
C=CCC=CS(C)(=O)=[OH+],O,831.2

**Cc1c(C(N)=O)cccc1-c1ccccc1**

ion formed,atom,proton affinity (kJ/mol)
Cc1c(C(N)=[OH+])cccc1-c1ccccc1,O,905.7